Bonds broken and formed (calculated, isolated molecules, 298.15 K, bond dissociation enthalpies in kJ/mol, ±1.9 kJ/mol)

NCC(O)CF + ammonia (N) → hydrazine (NN) + CC(O)CF
Broken: N-C in NCC(O)CF 367, N-H in ammonia (N) 449
Formed: N-N in hydrazine (NN) 274, C-H in CC(O)CF 430
ΔH = 816 - 704 = 112 kJ/mol

O=C(O)C(O)CS + water (O) → OCS + O=C(O)CO
Broken: C-C in O=C(O)C(O)CS 290, O-H in water (O) 496
Formed: C-O in OCS 373, C-H in O=C(O)CO 353
ΔH = 786 - 726 = 60 kJ/mol

O=C(O)CC(O)O + water (O) → O=C(O)CO + OCO
Broken: C-C in O=C(O)CC(O)O 373, O-H in water (O) 496
Formed: C-O in O=C(O)CO 379, C-H in OCO 411
ΔH = 869 - 790 = 79 kJ/mol

O=C(O)CCC(O)CO + hydrogen chloride (Cl) → O=C(O)CCC(O)C(O)Cl + hydrogen ([H][H])
Broken: C-H in O=C(O)CCC(O)CO 400, Cl-H in hydrogen chloride (Cl) 431
Formed: C-Cl in O=C(O)CCC(O)C(O)Cl 349, H-H in hydrogen ([H][H]) 435
ΔH = 831 - 784 = 47 kJ/mol

O=CCC(O)C1CC1 + bromine (BrBr) → hydrogen bromide (Br) + O=C(Br)CC(O)C1CC1
Broken: H-C in O=CCC(O)C1CC1 376, Br-Br in bromine (BrBr) 192
Formed: H-Br in hydrogen bromide (Br) 365, C-Br in O=C(Br)CC(O)C1CC1 291
ΔH = 568 - 656 = -88 kJ/mol